Electron affinities of radicals (computed, isolated molecules, 298.15 K, ±0.4 kcal/mol):

radical,anion,electron affinity (kcal/mol)
N[CH]C(=O)CCO,N[CH-]C(=O)CCO,36.0
NCC(=O)[CH]CO,NCC(=O)[CH-]CO,53.2
NCC(=O)CC[O],NCC(=O)CC[O-],57.1